Conformers (computed, isolated molecules, atoms numbered as in the SMILES, hydrogens last, ±0.1 kcal/mol)

C/C=C\[C@@H]1C[C@@H]1[S@](C)=O:

conformer  shape                                 energy above the lowest (kcal/mol)
1          C2-C3-C4-C5 -160°; C5-C6-S7-C8 -153°  0.00
2          C2-C3-C4-C5 -56°; C5-C6-S7-C8 -160°   2.10

C/C=C\[C@@H]1C[C@@H]1[N+](=O)[O-]:

conformer  shape                                energy above the lowest (kcal/mol)
1          C2-C3-C4-C5 -157°; C5-C6-N7-O8 -16°  0.00
2          C2-C3-C4-C5 -67°; C5-C6-N7-O8 -18°   1.49
3          C2-C3-C4-C5 -78°; C5-C6-N7-O8 -19°   1.54

18
C/C=C\[C@@H]1C[C@@H]1[N+](=O)[O-] conformer 1, 0.00 kcal/mol
C 1.417 1.289 -1.945
C 0.857 1.659 -0.608
C 0.019 0.946 0.150
C -0.549 -0.367 -0.214
C -1.829 -0.845 0.410
C -0.557 -1.538 0.758
N 0.012 -1.346 2.092
O -0.388 -0.414 2.775
O 0.877 -2.142 2.428
H 1.105 0.303 -2.277
H 2.506 1.301 -1.913
H 1.114 2.014 -2.701
H 1.173 2.619 -0.217
H -0.287 1.350 1.106
H -0.371 -0.694 -1.228
H -2.536 -1.394 -0.192
H -2.241 -0.218 1.186
H -0.322 -2.522 0.392

18
C/C=C\[C@@H]1C[C@@H]1[N+](=O)[O-] conformer 2, 1.49 kcal/mol
C 2.021 -0.352 1.473
C 0.726 0.344 1.743
C -0.396 0.220 1.032
C -0.547 -0.682 -0.142
C 0.192 -0.445 -1.427
C -1.287 -0.239 -1.383
N -1.802 1.130 -1.415
O -1.042 2.047 -1.147
O -2.988 1.255 -1.688
H 1.986 -0.936 0.557
H 2.273 -1.023 2.295
H 2.835 0.369 1.392
H 0.703 1.004 2.602
H -1.275 0.772 1.344
H -0.749 -1.719 0.098
H 0.782 0.456 -1.474
H 0.546 -1.291 -1.996
H -1.976 -0.910 -1.865

18
C/C=C\[C@@H]1C[C@@H]1[N+](=O)[O-] conformer 3, 1.54 kcal/mol
C 1.719 -0.807 1.750
C 0.747 0.329 1.766
C -0.272 0.492 0.921
C -0.610 -0.484 -0.152
C 0.163 -0.546 -1.439
C -1.244 -0.044 -1.451
N -1.469 1.389 -1.647
O -0.540 2.158 -1.452
O -2.600 1.719 -1.975
H 1.622 -1.411 2.653
H 1.569 -1.456 0.890
H 2.744 -0.436 1.724
H 0.889 1.079 2.536
H -0.913 1.357 1.033
H -1.010 -1.429 0.193
H 0.338 -1.505 -1.901
H 0.924 0.207 -1.573
H -2.054 -0.611 -1.875

C/C=C\[C@@H]1C[C@H]1[N+](=O)[O-]:

conformer  shape                                energy above the lowest (kcal/mol)
1          C2-C3-C4-C5 135°; C5-C6-N7-O8 -151°  0.00
2          C2-C3-C4-C5 -53°; C5-C6-N7-O8 32°    0.23
3          C2-C3-C4-C5 38°; C5-C6-N7-O8 32°     2.37

18
C/C=C\[C@@H]1C[C@H]1[N+](=O)[O-] conformer 1, 0.00 kcal/mol
C 1.063 0.441 1.975
C -0.257 1.091 1.708
C -0.884 1.134 0.530
C -0.365 0.532 -0.728
C -1.272 -0.262 -1.615
C -0.226 -0.966 -0.807
N 0.941 -1.490 -1.513
O 1.478 -2.477 -1.031
O 1.316 -0.907 -2.521
H 1.757 1.161 2.411
H 0.956 -0.371 2.696
H 1.515 0.039 1.073
H -0.738 1.571 2.552
H -1.834 1.650 0.460
H 0.418 1.064 -1.254
H -1.095 -0.212 -2.678
H -2.292 -0.415 -1.296
H -0.481 -1.584 0.037

18
C/C=C\[C@@H]1C[C@H]1[N+](=O)[O-] conformer 2, 0.23 kcal/mol
C 0.971 0.553 2.332
C 0.088 -0.611 2.016
C -0.248 -1.053 0.801
C 0.181 -0.445 -0.486
C -0.018 1.009 -0.781
C -0.893 -0.008 -1.446
N -0.664 -0.269 -2.867
O 0.475 -0.161 -3.296
O -1.640 -0.586 -3.531
H 1.396 1.001 1.439
H 1.792 0.234 2.976
H 0.421 1.320 2.879
H -0.301 -1.158 2.868
H -0.867 -1.939 0.726
H 1.031 -0.892 -0.986
H -0.500 1.621 -0.034
H 0.712 1.491 -1.413
H -1.935 -0.107 -1.195

18
C/C=C\[C@@H]1C[C@H]1[N+](=O)[O-] conformer 3, 2.37 kcal/mol
C 0.806 0.640 -2.053
C 0.806 1.618 -0.918
C 0.489 1.437 0.368
C 0.044 0.216 1.086
C 0.573 -1.166 0.829
C -0.827 -0.826 0.428
N -1.913 -1.386 1.233
O -1.712 -1.571 2.425
O -2.959 -1.627 0.650
H 0.633 -0.388 -1.749
H 1.761 0.675 -2.576
H 0.038 0.908 -2.781
H 1.099 2.625 -1.193
H 0.557 2.308 1.007
H -0.226 0.378 2.120
H 1.288 -1.307 0.035
H 0.669 -1.809 1.690
H -1.126 -0.725 -0.600

C/C=C/[C@@H]1C[C@@H]1c1ccc(F)cc1:

conformer  shape                               energy above the lowest (kcal/mol)
1          C2-C3-C4-C5 -147°; C5-C6-C7-C8 42°  0.00
2          C2-C3-C4-C5 -24°; C5-C6-C7-C8 32°   1.17

C/C=C\[C@@H]1C[C@@H]1c1ccc(F)cc1:

conformer  shape                                 energy above the lowest (kcal/mol)
1          C2-C3-C4-C5 -149°; C5-C6-C7-C8 -141°  0.00
2          C2-C3-C4-C5 154°; C5-C6-C7-C8 -178°   1.25
3          C2-C3-C4-C5 -60°; C5-C6-C7-C8 -152°   1.66
4          C2-C3-C4-C5 -79°; C5-C6-C7-C8 30°     1.71

C/C=C/[C@@H]1C[C@H]1c1ccc([N+](=O)[O-])cc1:

conformer  shape                                                     energy above the lowest (kcal/mol)
1          C2-C3-C4-C5 -22°; C5-C6-C7-C8 33°; C9-C10-N11-O12 -179°   0.00
2          C2-C3-C4-C5 -145°; C5-C6-C7-C8 121°; C9-C10-N11-O12 179°  0.67
3          C2-C3-C4-C5 -22°; C5-C6-C7-C8 -65°; C9-C10-N11-O12 -1°    1.64